## Calculated conformers (gas phase, atoms numbered as in the SMILES, hydrogens last, from a machine-learned potential, ±0.1 kcal/mol)

### CP(C)N([C@@]12CCCCC[C@H]1CCCC2)S(=O)(=O)[C@@H]1CS1

conformer	shape	energy above the lowest (kcal/mol)
1	C1-P2-N4-C5 118°; P2-N4-C5-C6 -89°; P2-N4-S16-O17 -11°; N4-S16-C19-C20 173°; N4 on C5 axial; C6 on C5 equatorial; C10 on C11 equatorial	0.00
2	C1-P2-N4-C5 134°; P2-N4-C5-C6 85°; P2-N4-S16-O17 141°; N4-S16-C19-C20 152°; N4 on C5 axial; C6 on C5 equatorial; C10 on C11 equatorial	0.45
3	C1-P2-N4-C5 130°; P2-N4-C5-C6 -147°; P2-N4-S16-O17 22°; N4-S16-C19-C20 -107°; N4 on C5 axial; C6 on C5 equatorial; C10 on C11 equatorial	1.92
4	C1-P2-N4-C5 123°; P2-N4-C5-C6 62°; P2-N4-S16-O17 -53°; N4-S16-C19-C20 143°; N4 on C5 axial; C6 on C5 equatorial; C10 on C11 equatorial	2.50
5	C1-P2-N4-C5 -122°; P2-N4-C5-C6 -119°; P2-N4-S16-O17 30°; N4-S16-C19-C20 -77°; N4 on C5 axial; C6 on C5 equatorial; C10 on C11 equatorial	2.75

### CP(C)N([C@@]12CCCCC[C@H]1CCCC2)S(=O)(=O)[C@H]1CS1

conformer	shape	energy above the lowest (kcal/mol)
1	C1-P2-N4-C5 137°; P2-N4-C5-C6 -150°; P2-N4-S16-O17 -1°; N4-S16-C19-C20 -147°; N4 on C5 axial; C6 on C5 equatorial; C10 on C11 equatorial	0.00
2	C1-P2-N4-C5 -140°; P2-N4-C5-C6 -107°; P2-N4-S16-O17 18°; N4-S16-C19-C20 -172°; N4 on C5 axial; C6 on C5 equatorial; C10 on C11 equatorial	1.20
3	C1-P2-N4-C5 -119°; P2-N4-C5-C6 -122°; P2-N4-S16-O17 -15°; N4-S16-C19-C20 -157°; N4 on C5 axial; C6 on C5 equatorial; C10 on C11 equatorial	1.60
4	C1-P2-N4-C5 -121°; P2-N4-C5-C6 -157°; P2-N4-S16-O17 143°; N4-S16-C19-C20 -170°; N4 on C5 axial; C6 on C5 equatorial; C10 on C11 equatorial	2.85
5	C1-P2-N4-C5 -143°; P2-N4-C5-C6 61°; P2-N4-S16-O17 164°; N4-S16-C19-C20 -167°; N4 on C5 axial; C6 on C5 equatorial; C10 on C11 equatorial	3.95

### CP(C)N([C@@H]1CC[C@@H]1CN)[C@@]1(Cl)C[C@@H]1Br

conformer	shape	energy above the lowest (kcal/mol)
1	C1-P2-N4-C5 177°; P2-N4-C5-C6 8°; C7-C8-C9-N10 -173°; C8-C9-N10-H30 -164°; P2-N4-C11-Cl12 -74°	0.00
2	C1-P2-N4-C5 55°; P2-N4-C5-C6 -159°; C7-C8-C9-N10 76°; C8-C9-N10-H30 -57°; P2-N4-C11-Cl12 83°	0.73
3	C1-P2-N4-C5 109°; P2-N4-C5-C6 168°; C7-C8-C9-N10 71°; C8-C9-N10-H30 -177°; P2-N4-C11-Cl12 79°	1.02
4	C1-P2-N4-C5 -91°; P2-N4-C5-C6 16°; C7-C8-C9-N10 -176°; C8-C9-N10-H30 56°; P2-N4-C11-Cl12 -76°	1.31

### CP(C)N([C@@H]1CC[C@@H]1CN)[C@@]1(Cl)C[C@H]1Br

conformer	shape	energy above the lowest (kcal/mol)
1	C1-P2-N4-C5 48°; P2-N4-C5-C6 -146°; C7-C8-C9-N10 -172°; C8-C9-N10-H30 -173°; P2-N4-C11-Cl12 75°	0.00
2	C1-P2-N4-C5 39°; P2-N4-C5-C6 -160°; C7-C8-C9-N10 73°; C8-C9-N10-H30 -178°; P2-N4-C11-Cl12 76°	1.35
3	C1-P2-N4-C5 136°; P2-N4-C5-C6 33°; C7-C8-C9-N10 75°; C8-C9-N10-H30 58°; P2-N4-C11-Cl12 -87°	1.66
4	C1-P2-N4-C5 58°; P2-N4-C5-C6 -171°; C7-C8-C9-N10 77°; C8-C9-N10-H30 -175°; P2-N4-C11-Cl12 -109°	2.22
5	C1-P2-N4-C5 -118°; P2-N4-C5-C6 39°; C7-C8-C9-N10 -30°; C8-C9-N10-H30 -79°; P2-N4-C11-Cl12 -86°	2.57